Calculated conformers of CC(=O)O[C@@H]1O[C@@H]1Cc1ccccc1 (isolated molecules, atoms numbered as in the SMILES, hydrogens last, ±0.4 kJ/mol):

| conformer | shape | ΔE (kJ/mol) |
| --- | --- | --- |
| 1 | C1-C2-O4-C5 178°; C2-O4-C5-O6 -93°; O6-C7-C8-C9 -165°; C7-C8-C9-C10 -109° | 0.0 |
| 2 | C1-C2-O4-C5 178°; C2-O4-C5-O6 -92°; O6-C7-C8-C9 -164°; C7-C8-C9-C10 86° | 0.2 |
| 3 | C1-C2-O4-C5 178°; C2-O4-C5-O6 177°; O6-C7-C8-C9 -174°; C7-C8-C9-C10 49° | 1.9 |
| 4 | C1-C2-O4-C5 178°; C2-O4-C5-O6 -96°; O6-C7-C8-C9 81°; C7-C8-C9-C10 -67° | 2.1 |
| 5 | C1-C2-O4-C5 179°; C2-O4-C5-O6 156°; O6-C7-C8-C9 81°; C7-C8-C9-C10 -67° | 3.7 |